**Bonds broken and formed, calculated (isolated molecules, 298.15 K, bond dissociation enthalpies in kcal/mol, from a machine-learned potential, ±0.5 kcal/mol)**

N#CC1COOC1 + ClCl → N#CC1(Cl)COOC1 + Cl; broken C-H in N#CC1COOC1 91.9, Cl-Cl in ClCl 57.8; formed C-Cl in N#CC1(Cl)COOC1 70.4, H-Cl in Cl 103.0; ΔH 149.7 - 173.4 = -23.7 kcal/mol

N#CCC1=NOCC1 + [H][H] → C1=NOCC1 + CC#N; broken C-C in N#CCC1=NOCC1 97.0, H-H in [H][H] 104.1; formed C-H in C1=NOCC1 113.1, C-H in CC#N 96.3; ΔH 201.1 - 209.4 = -8.3 kcal/mol

OCC1CCOC1 + O → OCC1COC(O)C1 + [H][H]; broken C-H in OCC1CCOC1 94.3, O-H in O 118.6; formed C-O in OCC1COC(O)C1 99.9, H-H in [H][H] 104.1; ΔH 212.9 - 204.0 = 8.9 kcal/mol